**Calculated electron affinities of radicals (gas phase, 298.15 K, from a machine-learned potential, ±0.6 kcal/mol)**

radical	anion	electron affinity (kcal/mol)
C(Cc1nnno1)CC12CSCCC1C[N]2	C(Cc1nnno1)CC12CSCCC1C[N-]2	37.5
C(C[N]Nc1ccon1)=Nc1nnc[nH]1	C(C[N-]Nc1ccon1)=Nc1nnc[nH]1	38.6
C(CN[N]c1ccon1)=Nc1nnc[nH]1	C(CN[N-]c1ccon1)=Nc1nnc[nH]1	51.1
C1=NN=C(N=CCNNc2ccon2)[N]1	C(CNNc1ccon1)=Nc1nnc[n-]1	85.3